Geometry and vibrations of CC(=O)Oc1nc(C(F)(F)F)c[nH]1, C6H5F3N2O2 (computed, isolated molecules, Å, at the energy minimum)

Vibrational wavenumbers, cm⁻¹: 38, 44, 69, 93, 116, 136, 215, 286, 306, 360, 420, 423, 463, 555, 582, 588, 634, 650, 702, 739, 750, 771, 792, 935, 973, 1023, 1063, 1073, 1107, 1152, 1196, 1202, 1267, 1272, 1371, 1409, 1416, 1479, 1486, 1502, 1596, 1631, 1807, 3070, 3147, 3190, 3298, 3642
Zero-point energy: 3.226 eV
Entropy at 298.15 K (vibrations below 60 cm^-1 counted as 60): 454.6 J/(mol K)
Rotational constants (GHz): 2.469, 0.361, 0.334

18
CC(=O)Oc1nc(C(F)(F)F)c[nH]1
C 1.83 3.21 -0.48
C 1.30 1.87 -0.85
O 1.44 1.31 -1.91
O 0.61 1.34 0.20
C 0.02 0.12 0.12
N -0.63 -0.38 1.14
C -1.07 -1.59 0.67
C -1.87 -2.50 1.54
F -1.20 -2.86 2.64
F -2.19 -3.62 0.87
F -3.01 -1.93 1.94
C -0.69 -1.81 -0.62
N 0.02 -0.69 -0.97
H 2.47 3.58 -1.28
H 2.37 3.16 0.45
H 0.99 3.89 -0.34
H -0.85 -2.63 -1.29
H 0.48 -0.46 -1.84